Computed enthalpies of isomers (isolated molecules, 298.15 K, machine-learned potential, ±1 kJ/mol):

**C4H3F2NS**

isomer	relative enthalpy (kJ/mol)
FC(F)c1cscn1	0.0
FC(F)c1ccsn1	3.8

**C14H27NO**

isomer	relative enthalpy (kJ/mol)
C[C@H]1CC[C@@H]([C@H](C)NO)[C@H]2CCCC[C@@H]2C1	4.8
C[C@H]1CC[C@H]([C@H](C)NO)[C@@H]2CCCC[C@@H]2C1	14.4
C[C@H]1CC[C@H]([C@H](C)NO)[C@H]2CCCC[C@H]2C1	7.2
C[C@H]1CC[C@H]([C@@H](C)NO)[C@@H]2CCCC[C@H]2C1	0.0

**C11H21N**

isomer	relative enthalpy (kJ/mol)
CN[C@H]1CC[C@H]2CCCC[C@H]2C1	34.5
CN[C@H]1CC[C@H]2CCCC[C@@H]2C1	2.9
CN[C@H]1CC[C@@H]2CCCC[C@H]2C1	0.0
CN[C@H]1CC[C@@H]2CCCC[C@@H]2C1	12.5

**C11H18O2**

isomer	relative enthalpy (kJ/mol)
C=C[C@H](OC/C=C\OC)C1CCC1	5.4
C=C[C@H](OC/C=C/OC)C1CCC1	0.0